Calculated heats of reaction (isolated molecules, 298.15 K, machine-learned potential, ±4 kJ/mol)

reaction	type	heat of reaction (kJ/mol)	ΔG (kJ/mol)
C=CC(CN)NC=Cc1ccc(C)cc1 + C=CC=C = Cc1ccc(C=CNC(CN)C2CC=CCC2)cc1	Diels-Alder reaction with 1,3-butadiene	-161.1	-98.2
C=CC(CN)NC=Cc1ccc(C)cc1 + Cl = Cc1ccc(C=CNC(CN)CCCl)cc1	addition of hydrogen chloride to the C=C bond	-58.3	-14.5
C=CC(CN)NC=Cc1ccc(C)cc1 + ClCl = C=CC(Cl)(CN)NC=Cc1ccc(C)cc1 + Cl	chlorination of a saturated carbon	-134.3	-130.4
C=CC(CN)NC=Cc1ccc(C)cc1 + C = C=CC(C)NC=Cc1ccc(C)cc1 + CN	exchange of groups with methane	25.5	15.9